Conformers, calculated (isolated molecules, atoms numbered as in the SMILES, hydrogens last, machine-learned potential, ±0.1 kcal/mol)

**Cc1ccc(/C(=C/Cl)C2CC2)cc1**

conformer,shape,energy above the lowest (kcal/mol)
1,C4-C5-C6-C7 39°; C5-C6-C9-C10 109°,0.00
2,C4-C5-C6-C7 -38°; C5-C6-C9-C10 -40°,0.00
3,C4-C5-C6-C7 -90°; C5-C6-C9-C10 143°,3.55

**Cc1ccc(/C(=C/P(C)C)C2CC2)cc1**

conformer,shape,energy above the lowest (kcal/mol)
1,C4-C5-C6-C7 31°; C6-C7-P8-C9 -63°; C5-C6-C11-C12 126°,0.00
2,C4-C5-C6-C7 -149°; C6-C7-P8-C9 -62°; C5-C6-C11-C12 126°,0.03
3,C4-C5-C6-C7 -60°; C6-C7-P8-C9 -77°; C5-C6-C11-C12 12°,0.11
4,C4-C5-C6-C7 -149°; C6-C7-P8-C9 118°; C5-C6-C11-C12 52°,0.67
5,C4-C5-C6-C7 -43°; C6-C7-P8-C9 -94°; C5-C6-C11-C12 -100°,4.95

**Cc1ccc(/C(=C\P(C)C)C2CC2)cc1**

conformer,shape,energy above the lowest (kcal/mol)
1,C4-C5-C6-C7 90°; C6-C7-P8-C9 -99°; C5-C6-C11-C12 -36°,0.00
2,C4-C5-C6-C7 -46°; C6-C7-P8-C9 -55°; C5-C6-C11-C12 166°,0.03
3,C4-C5-C6-C7 -50°; C6-C7-P8-C9 -53°; C5-C6-C11-C12 94°,0.04
4,C4-C5-C6-C7 -75°; C6-C7-P8-C9 -73°; C5-C6-C11-C12 -39°,0.14
5,C4-C5-C6-C7 -54°; C6-C7-P8-C9 -55°; C5-C6-C11-C12 -81°,0.71

**Cc1ccc(/C=C(/C2CC2)[C@H]2CO2)cc1**

conformer,shape,energy above the lowest (kcal/mol)
1,C4-C5-C6-C7 -142°; C6-C7-C8-C9 32°; C6-C7-C11-C12 180°,0.00
2,C4-C5-C6-C7 32°; C6-C7-C8-C9 92°; C6-C7-C11-C12 55°,0.64
3,C4-C5-C6-C7 37°; C6-C7-C8-C9 -97°; C6-C7-C11-C12 52°,1.62
4,C4-C5-C6-C7 -144°; C6-C7-C8-C9 -29°; C6-C7-C11-C12 50°,1.65
5,C4-C5-C6-C7 -29°; C6-C7-C8-C9 -96°; C6-C7-C11-C12 -102°,2.55

**Cc1ccc(/C=C(/CCO)C2CC2)cc1**

conformer,shape,energy above the lowest (kcal/mol)
1,C4-C5-C6-C7 -36°; C6-C7-C8-C9 -103°; C7-C8-C9-O10 63°; C8-C9-O10-H26 -46°; C6-C7-C11-C12 -46°,0.00
2,C4-C5-C6-C7 -38°; C6-C7-C8-C9 17°; C7-C8-C9-O10 65°; C8-C9-O10-H26 -49°; C6-C7-C11-C12 -43°,1.61
3,C4-C5-C6-C7 -38°; C6-C7-C8-C9 -113°; C7-C8-C9-O10 179°; C8-C9-O10-H26 62°; C6-C7-C11-C12 -46°,1.68
4,C4-C5-C6-C7 144°; C6-C7-C8-C9 -127°; C7-C8-C9-O10 59°; C8-C9-O10-H26 178°; C6-C7-C11-C12 -47°,1.77
5,C4-C5-C6-C7 -36°; C6-C7-C8-C9 -94°; C7-C8-C9-O10 -63°; C8-C9-O10-H26 179°; C6-C7-C11-C12 -42°,1.96

**Cc1ccc(/C=C(/O)C2CC2)cc1**

conformer,shape,energy above the lowest (kcal/mol)
1,C4-C5-C6-C7 -147°; C6-C7-O8-H20 -166°; C6-C7-C9-C10 113°,0.00
2,C4-C5-C6-C7 147°; C6-C7-O8-H20 165°; C6-C7-C9-C10 -44°,0.01
3,C4-C5-C6-C7 148°; C6-C7-O8-H20 -6°; C6-C7-C9-C10 -43°,0.32
4,C4-C5-C6-C7 -145°; C6-C7-O8-H20 -152°; C6-C7-C9-C10 167°,1.14